## Conformers, computed (gas phase, atoms numbered as in the SMILES, hydrogens last, from a machine-learned potential, ±0.4 kJ/mol)

### C[Si](C)(CC#N)c1nnn[nH]1

{"conformer": "1", "shape": "C1-Si2-C4-C5 67°; C1-Si2-C7-N8 104°", "energy_above_the_lowest_kj_per_mol": 0.00}
{"conformer": "2", "shape": "C1-Si2-C4-C5 -62°; C1-Si2-C7-N8 -118°", "energy_above_the_lowest_kj_per_mol": 12.10}

### NC[C@@H]1CCN(C(F)(F)F)C(=O)C1

{"conformer": "1", "shape": "H14-N1-C2-C3 170°; N1-C2-C3-C4 -64°; C5-N6-C7-F8 -28°", "energy_above_the_lowest_kj_per_mol": 0.00}
{"conformer": "2", "shape": "H14-N1-C2-C3 174°; N1-C2-C3-C4 -55°; C5-N6-C7-F8 145°", "energy_above_the_lowest_kj_per_mol": 1.44}
{"conformer": "3", "shape": "H14-N1-C2-C3 -81°; N1-C2-C3-C4 59°; C5-N6-C7-F8 -30°", "energy_above_the_lowest_kj_per_mol": 1.92}
{"conformer": "4", "shape": "H14-N1-C2-C3 56°; N1-C2-C3-C4 -177°; C5-N6-C7-F8 88°", "energy_above_the_lowest_kj_per_mol": 3.47}
{"conformer": "5", "shape": "H14-N1-C2-C3 -163°; N1-C2-C3-C4 71°; C5-N6-C7-F8 153°", "energy_above_the_lowest_kj_per_mol": 3.53}

### CC(=O)C[C@@H](CN)Cc1cccs1

{"conformer": "1", "shape": "C1-C2-C4-C5 -149°; C2-C4-C5-C6 79°; C4-C5-C6-N7 -48°; C5-C6-N7-H22 -62°; C4-C5-C8-C9 63°", "energy_above_the_lowest_kj_per_mol": 0.00}
{"conformer": "2", "shape": "C1-C2-C4-C5 -173°; C2-C4-C5-C6 73°; C4-C5-C6-N7 -168°; C5-C6-N7-H22 71°; C4-C5-C8-C9 63°", "energy_above_the_lowest_kj_per_mol": 2.10}
{"conformer": "3", "shape": "C1-C2-C4-C5 -169°; C2-C4-C5-C6 -70°; C4-C5-C6-N7 -60°; C5-C6-N7-H22 -73°; C4-C5-C8-C9 53°", "energy_above_the_lowest_kj_per_mol": 3.00}
{"conformer": "4", "shape": "C1-C2-C4-C5 163°; C2-C4-C5-C6 175°; C4-C5-C6-N7 -175°; C5-C6-N7-H22 52°; C4-C5-C8-C9 -45°", "energy_above_the_lowest_kj_per_mol": 3.98}
{"conformer": "5", "shape": "C1-C2-C4-C5 164°; C2-C4-C5-C6 174°; C4-C5-C6-N7 -179°; C5-C6-N7-H22 165°; C4-C5-C8-C9 -50°", "energy_above_the_lowest_kj_per_mol": 4.56}